## Bonds broken and formed, calculated (gas phase, 298.15 K, bond dissociation enthalpies in kcal/mol, from a machine-learned potential, ±0.6 kcal/mol)

CC(C)c1cnc([N+](=O)[O-])cn1 + chlorine, ClCl -> hydrogen chloride, Cl + CC(CCl)c1cnc([N+](=O)[O-])cn1: ΔH -28.5 kcal/mol
  broken: H-C in CC(C)c1cnc([N+](=O)[O-])cn1 102.6, Cl-Cl in chlorine, ClCl 57.8
  formed: H-Cl in hydrogen chloride, Cl 103.0, C-Cl in CC(CCl)c1cnc([N+](=O)[O-])cn1 85.9

CCCOC(=O)CC(C)C + chlorine, ClCl -> CC(C)CC(=O)OCCCl + chloromethane, CCl: ΔH -20.0 kcal/mol
  broken: C-C in CCCOC(=O)CC(C)C 90.7, Cl-Cl in chlorine, ClCl 57.8
  formed: C-Cl in CC(C)CC(=O)OCCCl 84.9, C-Cl in chloromethane, CCl 83.6